## Computed enthalpies of homolysis of CCC(O)C=CC(=O)C(C)=O (gas phase, 298.15 K, ±0.5 kcal/mol)

| bond | radicals formed | enthalpy of homolysis (kcal/mol) |
| --- | --- | --- |
| C-H | CCC(O)C=[C]C(=O)C(C)=O + [H] | 109.6 |
| C-H | CCC(O)[C]=CC(=O)C(C)=O + [H] | 106.8 |
| O-H | CCC([O])C=CC(=O)C(C)=O + [H] | 106.7 |
| C-H | [CH2]CC(O)C=CC(=O)C(C)=O + [H] | 101.6 |
| C-H | C[CH]C(O)C=CC(=O)C(C)=O + [H] | 99.3 |
| C-C | CC[CH]O + [CH]=CC(=O)C(C)=O | 98.6 |
| C-C | [CH]=CC(O)CC + CC(=O)[C]=O | 96.2 |
| C-H | [CH2]C(=O)C(=O)C=CC(O)CC + [H] | 95.2 |
| C-C | [CH3] + [CH2]C(O)C=CC(=O)C(C)=O | 90.6 |
| C-C | CCC(O)C=CC(=O)[C]=O + [CH3] | 84.3 |
| C-O | CC[CH]C=CC(=O)C(C)=O + [OH] | 76.3 |
| C-C | CCC(O)C=C[C]=O + C[C]=O | 73.3 |
| C-H | CC[C](O)C=CC(=O)C(C)=O + [H] | 63.4 |
| C-C | [CH2]C + CC(=O)C(=O)C=C[CH]O | 56.7 |